Relaxed molecules: calculated positions (Å); atoms in the order of the SMILES, hydrogens last

| atom | x (Å) | y (Å) | z (Å) |
| --- | --- | --- | --- |
| C1 | 0.302 | 0.592 | -2.238 |
| C2 | 0.500 | -0.313 | -1.261 |
| C3 | -0.422 | -0.411 | -0.118 |
| C4 | -0.907 | 0.663 | 0.499 |
| O5 | -1.820 | 0.496 | 1.521 |
| C6 | -2.277 | 1.623 | 2.134 |
| C7 | -3.265 | 1.262 | 3.199 |
| O8 | -1.929 | 2.732 | 1.838 |
| N9 | 1.510 | -1.283 | -1.280 |
| C10 | 2.378 | -1.273 | -2.436 |
| C11 | 2.254 | -1.446 | -0.040 |
| H12 | -0.586 | 1.203 | -2.223 |
| H13 | 0.983 | 0.712 | -3.065 |
| H14 | -0.714 | -1.397 | 0.221 |
| H15 | -0.646 | 1.684 | 0.268 |
| H16 | -2.831 | 0.520 | 3.867 |
| H17 | -3.546 | 2.153 | 3.748 |
| H18 | -4.143 | 0.817 | 2.736 |
| H19 | 1.782 | -1.347 | -3.343 |
| H20 | 2.992 | -0.364 | -2.494 |
| H21 | 3.041 | -2.134 | -2.379 |
| H22 | 1.574 | -1.502 | 0.805 |
| H23 | 2.826 | -2.371 | -0.088 |
| H24 | 2.949 | -0.615 | 0.133 |

Bonds of each atom but hydrogen, with their lengths:
C1: C2 1.346, H12 1.078, H13 1.078
C2: C1 1.346, C3 1.472, N9 1.400
C3: C2 1.472, C4 1.330, H14 1.083
C4: C3 1.330, O5 1.381, H15 1.079
O5: C4 1.381, C6 1.362
C6: O5 1.362, C7 1.497, O8 1.199
C7: C6 1.497, H16 1.089, H17 1.084, H18 1.088
O8: C6 1.199
N9: C2 1.400, C10 1.446, C11 1.455
C10: N9 1.446, H19 1.088, H20 1.098, H21 1.088
C11: N9 1.455, H22 1.086, H23 1.089, H24 1.097

Double bonds: C1=C2, C3=C4, C6=O8

C3=C4 E: C2 and O5 on opposite sides

SMILES: C=C(/C=C/OC(C)=O)N(C)C


| atom | x (Å) | y (Å) | z (Å) |
| --- | --- | --- | --- |
| C1 | -0.323 | -2.896 | 1.279 |
| O2 | 0.157 | -1.603 | 1.596 |
| C3 | -0.714 | -0.585 | 1.207 |
| S4 | -0.774 | -0.318 | -0.598 |
| C5 | 0.906 | 0.270 | -0.822 |
| S6 | 1.162 | 2.042 | -0.483 |
| C7 | 0.085 | 2.673 | -1.767 |
| O8 | 0.500 | 2.345 | 0.808 |
| H9 | -0.448 | -3.016 | 0.202 |
| H10 | 0.413 | -3.604 | 1.644 |
| H11 | -1.281 | -3.080 | 1.773 |
| H12 | -0.377 | 0.336 | 1.668 |
| H13 | -1.747 | -0.804 | 1.491 |
| H14 | 1.226 | 0.083 | -1.846 |
| H15 | 1.566 | -0.266 | -0.140 |
| H16 | -0.911 | 2.260 | -1.620 |
| H17 | 0.069 | 3.754 | -1.649 |
| H18 | 0.490 | 2.408 | -2.742 |

Bonds of each atom but hydrogen, with their lengths:
C1: O2 1.415, H9 1.091, H10 1.085, H11 1.093
O2: C1 1.415, C3 1.395
C3: O2 1.395, S4 1.826, H12 1.084, H13 1.093
S4: C3 1.826, C5 1.794
C5: S4 1.794, S6 1.822, H14 1.089, H15 1.090
S6: C5 1.822, C7 1.791, O8 1.482
C7: S6 1.791, H16 1.088, H17 1.088, H18 1.089
O8: S6 1.482

Double bond: S6=O8

SMILES: COCSC[S@@](C)=O


| atom | x (Å) | y (Å) | z (Å) |
| --- | --- | --- | --- |
| C1 | -0.539 | -0.648 | 2.562 |
| C2 | -0.020 | -1.688 | 1.604 |
| O3 | 1.093 | -2.159 | 1.717 |
| C4 | -0.919 | -2.084 | 0.452 |
| C5 | -1.101 | -0.931 | -0.523 |
| C6 | -1.607 | -1.224 | -1.951 |
| C7 | -0.630 | -0.146 | -2.466 |
| C8 | 0.177 | -0.311 | -1.158 |
| C9 | 0.805 | 0.864 | -0.479 |
| C10 | 0.170 | 2.104 | -0.410 |
| C11 | 0.773 | 3.142 | 0.285 |
| N12 | 1.948 | 3.036 | 0.915 |
| C13 | 2.552 | 1.847 | 0.848 |
| C14 | 2.030 | 0.749 | 0.173 |
| H15 | 0.132 | -0.563 | 3.412 |
| H16 | -1.548 | -0.893 | 2.895 |
| H17 | -0.586 | 0.316 | 2.051 |
| H18 | -1.892 | -2.400 | 0.836 |
| H19 | -0.451 | -2.928 | -0.054 |
| H20 | -1.695 | -0.131 | -0.077 |
| H21 | -2.669 | -1.093 | -2.150 |
| H22 | -1.302 | -2.220 | -2.271 |
| H23 | -1.109 | 0.830 | -2.518 |
| H24 | -0.103 | -0.332 | -3.399 |
| H25 | 0.922 | -1.101 | -1.282 |
| H26 | -0.787 | 2.270 | -0.888 |
| H27 | 0.291 | 4.110 | 0.343 |
| H28 | 3.500 | 1.768 | 1.362 |
| H29 | 2.565 | -0.190 | 0.175 |

Bonds of each atom but hydrogen, with their lengths:
C1: C2 1.506, H15 1.086, H16 1.090, H17 1.092
C2: C1 1.506, O3 1.214, C4 1.514
O3: C2 1.214
C4: C2 1.514, C5 1.521, H18 1.093, H19 1.090
C5: C4 1.521, C6 1.543, C8 1.556, H20 1.092
C6: C5 1.543, C7 1.543, H21 1.088, H22 1.090
C7: C6 1.543, C8 1.546, H23 1.088, H24 1.088
C8: C5 1.556, C7 1.546, C9 1.495, H25 1.093
C9: C8 1.495, C10 1.395, C14 1.392
C10: C9 1.395, C11 1.387, H26 1.083
C11: C10 1.387, N12 1.337, H27 1.083
N12: C11 1.337, C13 1.335
C13: N12 1.335, C14 1.391, H28 1.081
C14: C9 1.392, C13 1.391, H29 1.081

Double bond: C2=O3
Aromatic bonds: C9:C10, C9:C14, C10:C11, C11:N12, N12:C13, C13:C14

SMILES: CC(=O)C[C@@H]1CC[C@H]1c1ccncc1


| atom | x (Å) | y (Å) | z (Å) |
| --- | --- | --- | --- |
| C1 | -2.420 | -0.725 | -1.356 |
| C2 | -1.151 | -1.030 | -1.618 |
| C3 | -0.102 | -0.028 | -1.987 |
| C4 | 0.996 | 0.117 | -0.932 |
| N5 | 0.512 | 0.639 | 0.335 |
| C6 | 0.487 | 1.970 | 0.570 |
| O7 | 0.083 | 2.482 | 1.599 |
| C8 | 0.032 | -0.246 | 1.380 |
| C9 | 1.019 | -0.392 | 2.520 |
| Cl10 | 2.528 | -1.183 | 1.972 |
| H11 | -3.139 | -1.485 | -1.087 |
| H12 | -2.771 | 0.298 | -1.408 |
| H13 | -0.830 | -2.065 | -1.554 |
| H14 | -0.566 | 0.945 | -2.153 |
| H15 | 0.377 | -0.328 | -2.924 |
| H16 | 1.479 | -0.839 | -0.740 |
| H17 | 1.766 | 0.793 | -1.303 |
| H18 | 0.878 | 2.559 | -0.273 |
| H19 | -0.889 | 0.169 | 1.791 |
| H20 | -0.188 | -1.214 | 0.940 |
| H21 | 1.293 | 0.578 | 2.919 |
| H22 | 0.605 | -1.014 | 3.307 |

Bonds of each atom but hydrogen, with their lengths:
C1: C2 1.331, H11 1.080, H12 1.083
C2: C1 1.331, C3 1.497, H13 1.086
C3: C2 1.497, C4 1.530, H14 1.091, H15 1.094
C4: C3 1.530, N5 1.453, H16 1.088, H17 1.090
N5: C4 1.453, C6 1.352, C8 1.451
C6: N5 1.352, O7 1.218, H18 1.100
O7: C6 1.218
C8: N5 1.451, C9 1.515, H19 1.091, H20 1.086
C9: C8 1.515, Cl10 1.790, H21 1.084, H22 1.085
Cl10: C9 1.790

Double bonds: C1=C2, C6=O7

SMILES: C=CCCN(C=O)CCCl


| atom | x (Å) | y (Å) | z (Å) |
| --- | --- | --- | --- |
| C1 | 2.876 | 2.448 | -3.019 |
| C2 | 2.808 | 2.744 | -1.542 |
| O3 | 3.408 | 3.689 | -1.069 |
| C4 | 1.989 | 1.850 | -0.673 |
| C5 | 1.286 | 0.757 | -1.178 |
| C6 | 0.533 | -0.053 | -0.334 |
| C7 | 0.470 | 0.213 | 1.031 |
| C8 | -0.301 | -0.678 | 1.981 |
| C9 | -1.446 | -1.418 | 1.343 |
| C10 | -1.342 | -2.771 | 1.035 |
| C11 | -2.392 | -3.443 | 0.415 |
| C12 | -3.560 | -2.764 | 0.096 |
| C13 | -3.675 | -1.411 | 0.402 |
| C14 | -2.625 | -0.744 | 1.019 |
| C15 | 1.172 | 1.313 | 1.532 |
| C16 | 1.923 | 2.121 | 0.696 |
| H17 | 3.523 | 3.178 | -3.492 |
| H18 | 1.881 | 2.497 | -3.463 |
| H19 | 3.264 | 1.444 | -3.193 |
| H20 | 1.318 | 0.529 | -2.234 |
| H21 | -0.014 | -0.891 | -0.743 |
| H22 | -0.671 | -0.066 | 2.806 |
| H23 | 0.391 | -1.401 | 2.420 |
| H24 | -0.432 | -3.303 | 1.282 |
| H25 | -2.295 | -4.495 | 0.183 |
| H26 | -4.378 | -3.284 | -0.384 |
| H27 | -4.584 | -0.877 | 0.160 |
| H28 | -2.716 | 0.309 | 1.250 |
| H29 | 1.124 | 1.534 | 2.591 |
| H30 | 2.464 | 2.974 | 1.079 |

Bonds of each atom but hydrogen, with their lengths:
C1: C2 1.508, H17 1.084, H18 1.091, H19 1.090
C2: C1 1.508, O3 1.215, C4 1.492
O3: C2 1.215
C4: C2 1.492, C5 1.394, C16 1.397
C5: C4 1.394, C6 1.391, H20 1.081
C6: C5 1.391, C7 1.392, H21 1.081
C7: C6 1.392, C8 1.514, C15 1.398
C8: C7 1.514, C9 1.505, H22 1.092, H23 1.093
C9: C8 1.505, C10 1.392, C14 1.396
C10: C9 1.392, C11 1.392, H24 1.083
C11: C10 1.392, C12 1.388, H25 1.082
C12: C11 1.388, C13 1.392, H26 1.082
C13: C12 1.392, C14 1.389, H27 1.082
C14: C9 1.396, C13 1.389, H28 1.082
C15: C7 1.398, C16 1.384, H29 1.083
C16: C4 1.397, C15 1.384, H30 1.080

Double bond: C2=O3
Aromatic bonds: C4:C5, C4:C16, C5:C6, C6:C7, C7:C15, C9:C10, C9:C14, C10:C11, C11:C12, C12:C13, C13:C14, C15:C16

SMILES: CC(=O)c1ccc(Cc2ccccc2)cc1


| atom | x (Å) | y (Å) | z (Å) |
| --- | --- | --- | --- |
| C1 | 1.749 | -2.099 | -1.930 |
| C2 | 0.608 | -1.473 | -1.650 |
| C3 | -0.063 | -1.507 | -0.309 |
| C4 | -0.220 | -0.130 | 0.286 |
| C5 | 0.894 | 0.698 | 0.471 |
| C6 | 0.710 | 1.948 | 1.023 |
| N7 | -0.489 | 2.428 | 1.394 |
| C8 | -1.529 | 1.638 | 1.207 |
| O9 | -2.741 | 2.110 | 1.569 |
| C10 | -1.459 | 0.354 | 0.661 |
| H11 | 2.264 | -2.688 | -1.183 |
| H12 | 2.195 | -2.044 | -2.913 |
| H13 | 0.119 | -0.885 | -2.418 |
| H14 | -1.050 | -1.966 | -0.400 |
| H15 | 0.524 | -2.130 | 0.369 |
| H16 | 1.881 | 0.368 | 0.179 |
| H17 | 1.550 | 2.611 | 1.183 |
| H18 | -2.584 | 2.996 | 1.917 |
| H19 | -2.361 | -0.229 | 0.544 |

Bonds of each atom but hydrogen, with their lengths:
C1: C2 1.331, H11 1.082, H12 1.081
C2: C1 1.331, C3 1.500, H13 1.084
C3: C2 1.500, C4 1.508, H14 1.092, H15 1.092
C4: C3 1.508, C5 1.400, C10 1.382
C5: C4 1.400, C6 1.379, H16 1.081
C6: C5 1.379, N7 1.344, H17 1.082
N7: C6 1.344, C8 1.319
C8: N7 1.319, O9 1.350, C10 1.397
O9: C8 1.350, H18 0.965
C10: C4 1.382, C8 1.397, H19 1.080

Double bond: C1=C2
Aromatic bonds: C4:C5, C4:C10, C5:C6, C6:N7, N7:C8, C8:C10

SMILES: C=CCc1ccnc(O)c1